Isomers, calculated (gas phase, 298.15 K)

C8H10N2 (±0.5 kcal/mol)

{"isomer": "N[C@@H]1Cc2ccncc2C1", "relative_enthalpy_kcal_per_mol": 0.0}
{"isomer": "c1cc2c(cn1)CNCC2", "relative_enthalpy_kcal_per_mol": 4.2}
{"isomer": "c1cnc2c(c1)CNCC2", "relative_enthalpy_kcal_per_mol": 3.0}
{"isomer": "c1ccc2c(c1)CNCN2", "relative_enthalpy_kcal_per_mol": 3.1}

C20H29N2PS (±0.3 kcal/mol)

{"isomer": "CP(C)CN(c1ccccc1)[C@@H]1C[C@H](C(C)(C)C)Cc2nscc21", "relative_enthalpy_kcal_per_mol": 0.0}
{"isomer": "CP(C)CN(c1ccccc1)[C@@H]1C[C@@H](C(C)(C)C)Cc2nscc21", "relative_enthalpy_kcal_per_mol": 2.2}

C7H12O2S (±0.2 kcal/mol)

{"isomer": "O[C@@H]1CSC[C@H]2OCC[C@H]12", "relative_enthalpy_kcal_per_mol": 0.5}
{"isomer": "O[C@@H]1CSC[C@@H]2OCC[C@H]12", "relative_enthalpy_kcal_per_mol": 0.0}
{"isomer": "O[C@@H]1CSC[C@@H]2OCC[C@@H]12", "relative_enthalpy_kcal_per_mol": 1.2}
{"isomer": "O[C@@H]1CSC[C@H]2OCC[C@@H]12", "relative_enthalpy_kcal_per_mol": 0.8}